**Tautomeric equilibria (computed, isolated molecules, 298.15 K, ±0.5 kcal/mol)**

| tautomer A | tautomer B | ΔH (A to B) (kcal/mol) | ΔG (A to B) (kcal/mol) |
| --- | --- | --- | --- |
| CC(=O)Oc1ccc2nc(C(=O)O)[nH]c2c1 | CC(=O)Oc1ccc2c(c1)=NC(=C(O)O)N=2 | 27.3 | 27.4 |
| CC(=O)Oc1ccc2nc(C(=O)O)[nH]c2c1 | C=C(O)Oc1ccc2c(c1)=NC(=C(O)O)N=2 | 51.1 | 51.8 |
| CC(=O)Oc1ccc2nc(C(=O)O)[nH]c2c1 | CC(=O)Oc1ccc2c(c1)=NC(C(=O)O)N=2 | 36.7 | 36.3 |
| CC(=O)Oc1ccc2nc(C(=O)O)[nH]c2c1 | C=C(O)Oc1ccc2[nH]c(C(=O)O)nc2c1 | 24.6 | 25.1 |
| COC(=O)CCP(C)(C)=O | COC(O)=CCP(C)(C)=O | 18.4 | 18.7 |
| CC(=O)Nc1ccccc1S | CC(O)=NC1=CC=CCC1=S | 36.0 | 36.3 |
| CC(=O)Nc1ccccc1S | C=C(O)NC1=CC=CCC1=S | 46.8 | 47.2 |
| CC(=O)Nc1ccccc1S | CC(=O)N=C1C=CCC=C1S | 29.2 | 29.0 |
| CC(=O)Nc1ccccc1S | C=C(O)N=C1C=CCCC1=S | 54.6 | 55.4 |
| CSc1nc(NC(C)=O)c[nH]1 | C=C(O)Nc1c[nH]c(SC)n1 | 25.5 | 26.3 |
| CSc1nc(NC(C)=O)c[nH]1 | CSc1nc(N=C(C)O)c[nH]1 | 6.1 | 7.2 |
| CSc1nc(NC(C)=O)c[nH]1 | CSc1ncc(N=C(C)O)[nH]1 | 12.8 | 13.5 |
| CSc1nc(NC(C)=O)c[nH]1 | CSc1ncc(NC(C)=O)[nH]1 | 2.5 | 2.6 |